# Calculated bonds broken and formed (gas phase, 298.15 K, bond dissociation enthalpies in kJ/mol, ±2 kJ/mol)

C=C(C)CC(O)OC + CCl → CCC(O)OC + C=C(C)Cl
Broken: C-C in C=C(C)CC(O)OC 421.1, C-Cl in CCl 349.7
Formed: C-C in CCC(O)OC 381.1, C-Cl in C=C(C)Cl 393.3
ΔH = 770.8 - 774.4 = -3.6 kJ/mol

C=CC(O)(CN)OC + S → C=CS + COC(O)CN
Broken: C-C in C=CC(O)(CN)OC 412.3, S-H in S 380.5
Formed: C-S in C=CS 360.7, C-H in COC(O)CN 402.8
ΔH = 792.8 - 763.5 = 29.3 kJ/mol

C=CCC(O)(OC)OC + Cl → C=CCl + COC(C)(O)OC
Broken: C-C in C=CCC(O)(OC)OC 431.1, Cl-H in Cl 431.1
Formed: C-Cl in C=CCl 396.0, C-H in COC(C)(O)OC 435.7
ΔH = 862.2 - 831.7 = 30.5 kJ/mol